Conformers of NC(=O)C[C@H](N)Cc1ccccc1 (calculated, gas phase, atoms numbered as in the SMILES, hydrogens last, ±0.4 kJ/mol):

{"conformer": "1", "shape": "H14-N1-C2-O3 -166°; N1-C2-C4-C5 -52°; C2-C4-C5-N6 70°; C4-C5-N6-H19 -174°; C4-C5-C7-C8 -175°; hydrogen bond N1-H···N6 2.08 Å", "delta_e_kj_per_mol": 0.00}
{"conformer": "2", "shape": "H14-N1-C2-O3 -179°; N1-C2-C4-C5 37°; C2-C4-C5-N6 -71°; C4-C5-N6-H19 179°; C4-C5-C7-C8 179°; hydrogen bond N1-H···N6 2.06 Å", "delta_e_kj_per_mol": 0.78}
{"conformer": "3", "shape": "H14-N1-C2-O3 -166°; N1-C2-C4-C5 -51°; C2-C4-C5-N6 69°; C4-C5-N6-H19 -176°; C4-C5-C7-C8 -66°; hydrogen bond N1-H···N6 2.06 Å", "delta_e_kj_per_mol": 1.29}
{"conformer": "4", "shape": "H14-N1-C2-O3 2°; N1-C2-C4-C5 41°; C2-C4-C5-N6 -71°; C4-C5-N6-H19 174°; C4-C5-C7-C8 64°; hydrogen bond N1-H···N6 2.05 Å", "delta_e_kj_per_mol": 3.00}